## Reaction thermochemistry, computed (gas phase, 298.15 K, ±3 kJ/mol)

reaction	type	heat of reaction (kJ/mol)	Gibbs energy of reaction (kJ/mol)
CC(=O)OCNCCc1ccccc1 + ClCl (chlorine) → CC(=O)OCNC(Cl)Cc1ccccc1 + Cl (hydrogen chloride)	chlorination of a saturated carbon	-132	-130
CC(=O)OCNCCc1ccccc1 + C (methane) → CCNCOC(C)=O + Cc1ccccc1 (toluene)	exchange of groups with methane	15	-1